## Computed enthalpies of homolysis (isolated molecules, 298.15 K, some bonds left out, machine-learned potential, ±2 kJ/mol)

### COc1ncc(C=O)cn1

bond	radicals formed	enthalpy of homolysis (kJ/mol)
C-O	methyl radical ([CH3]) + [O]c1ncc(C=O)cn1	344
C-O	methoxy radical (C[O]) + O=Cc1cn[c]nc1	458
C-C	COc1nc[c]cn1 + formyl radical ([CH]=O)	423
C-H	[CH2]Oc1ncc(C=O)cn1 + hydrogen atom ([H])	415
C-H	COc1n[c]c(C=O)cn1 + hydrogen atom ([H])	445
C-H	COc1ncc([C]=O)cn1 + hydrogen atom ([H])	379

### CC(=O)c1cnccc1C(N)=O

bond	radicals formed	enthalpy of homolysis (kJ/mol)
C-C	methyl radical ([CH3]) + NC(=O)c1ccncc1[C]=O	348
C-C	acetyl radical (C[C]=O) + NC(=O)c1[c]cncc1	388
C-C	CC(=O)c1[c]ccnc1 + N[C]=O	399
C-H	[CH2]C(=O)c1cnccc1C(N)=O + hydrogen atom ([H])	398
C-H	CC(=O)c1[c]nccc1C(N)=O + hydrogen atom ([H])	441
C-H	CC(=O)c1cn[c]cc1C(N)=O + hydrogen atom ([H])	453
C-H	CC(=O)c1cnc[c]c1C(N)=O + hydrogen atom ([H])	473
N-H	CC(=O)c1cnccc1C([NH])=O + hydrogen atom ([H])	475

### C=C(C)CC(C)CC=O

bond	radicals formed	enthalpy of homolysis (kJ/mol)
C-C	C=[C]CC(C)CC=O + methyl radical ([CH3])	415
C-C	C=[C]C + [CH2]C(C)CC=O	414
C-C	[CH2]C(=C)C + C[CH]CC=O	315
C-C	C=C(C)C[CH]CC=O + methyl radical ([CH3])	371
C-C	C=C(C)C[CH]C + [CH2]C=O	343
C-C	[CH2]C(C)CC(=C)C + formyl radical ([CH]=O)	354
C-H	[CH]=C(C)CC(C)CC=O + hydrogen atom ([H])	469
C-H	[CH2]C(=C)CC(C)CC=O + hydrogen atom ([H])	371
C-H	C=C(C)[CH]C(C)CC=O + hydrogen atom ([H])	376
C-H	C=C(C)C[C](C)CC=O + hydrogen atom ([H])	404
C-H	[CH2]C(CC=O)CC(=C)C + hydrogen atom ([H])	427
C-H	C=C(C)CC(C)[CH]C=O + hydrogen atom ([H])	381
C-H	C=C(C)CC(C)C[C]=O + hydrogen atom ([H])	373

### COCC(=O)OC(=O)CCc1ccccc1

bond	radicals formed	enthalpy of homolysis (kJ/mol)
C-O	methyl radical ([CH3]) + [O]CC(=O)OC(=O)CCc1ccccc1	361
C-O	methoxy radical (C[O]) + [CH2]C(=O)OC(=O)CCc1ccccc1	338
C-C	[CH2]OC + O=[C]OC(=O)CCc1ccccc1	363
C-O	COC[C]=O + [O]C(=O)CCc1ccccc1	384
C-O	COCC([O])=O + O=[C]CCc1ccccc1	392
C-C	COCC(=O)O[C]=O + [CH2]Cc1ccccc1	393
C-C	[CH2]C(=O)OC(=O)COC + benzyl radical ([CH2]c1ccccc1)	320
C-C	[CH2]CC(=O)OC(=O)COC + phenyl radical ([c]1ccccc1)	438
C-H	[CH2]OCC(=O)OC(=O)CCc1ccccc1 + hydrogen atom ([H])	415
C-H	CO[CH]C(=O)OC(=O)CCc1ccccc1 + hydrogen atom ([H])	361
C-H	COCC(=O)OC(=O)[CH]Cc1ccccc1 + hydrogen atom ([H])	396
C-H	COCC(=O)OC(=O)C[CH]c1ccccc1 + hydrogen atom ([H])	378
C-H	COCC(=O)OC(=O)CCc1[c]cccc1 + hydrogen atom ([H])	474
C-H	COCC(=O)OC(=O)CCc1c[c]ccc1 + hydrogen atom ([H])	471
C-H	COCC(=O)OC(=O)CCc1cc[c]cc1 + hydrogen atom ([H])	473

### COc1ccc(CCOO)cc1

bond	radicals formed	enthalpy of homolysis (kJ/mol)
C-O	methyl radical ([CH3]) + [O]c1ccc(CCOO)cc1	266
C-O	methoxy radical (C[O]) + OOCCc1cc[c]cc1	426
C-C	COc1cc[c]cc1 + [CH2]COO	437
C-O	[CH2]Cc1ccc(OC)cc1 + [O]O	296
O-O	COc1ccc(CC[O])cc1 + hydroxyl radical ([OH])	184
C-H	[CH2]Oc1ccc(CCOO)cc1 + hydrogen atom ([H])	408
C-H	COc1[c]cc(CCOO)cc1 + hydrogen atom ([H])	470
C-H	COc1c[c]c(CCOO)cc1 + hydrogen atom ([H])	471
C-H	COc1ccc([CH]COO)cc1 + hydrogen atom ([H])	372
O-H	COc1ccc(CCO[O])cc1 + hydrogen atom ([H])	356